**Computed electron affinities of radicals (gas phase, 298.15 K, from a machine-learned potential, ±0.5 kcal/mol)**

| radical | anion | electron affinity (kcal/mol) |
| --- | --- | --- |
| CC(=O)[N]N1CCC(F)C1 | CC(=O)[N-]N1CCC(F)C1 | 42.8 |
| [CH2]C(=O)NN1CCC(F)C1 | [CH2-]C(=O)NN1CCC(F)C1 | 43.3 |
| [CH2]C(=O)CC(=O)CC(=O)OC | [CH2-]C(=O)CC(=O)CC(=O)OC | 56.6 |
| O=S(=O)([CH]CO)NCCO | O=S(=O)([CH-]CO)NCCO | 58.6 |
| [CH2]C(=O)Oc1cccc2ccc([N+](=O)[O-])cc12 | [CH2-]C(=O)Oc1cccc2ccc([N+](=O)[O-])cc12 | 60.3 |
| [CH2]S(=O)(=O)CC#CC(F)F | [CH2-]S(=O)(=O)CC#CC(F)F | 62.7 |
| COC(=O)CC(=O)[CH]C(C)=O | COC(=O)CC(=O)[CH-]C(C)=O | 68.4 |
| CS(=O)(=O)[CH]C#CC(F)F | CS(=O)(=O)[CH-]C#CC(F)F | 68.6 |
| COC(=O)[CH]C(=O)CC(C)=O | COC(=O)[CH-]C(=O)CC(C)=O | 71.1 |
| [O]CCNS(=O)(=O)CCO | O=S(=O)(CCO)NCC[O-] | 78.9 |
| O=S(=O)(CCO)[N]CCO | O=S(=O)(CCO)[N-]CCO | 81.8 |